Electron affinities of radicals, calculated (isolated molecules, 298.15 K, from a machine-learned potential, ±1.9 kJ/mol)

| radical | anion | electron affinity (kJ/mol) |
| --- | --- | --- |
| NC(=O)[CH]CC(=O)S | NC(=O)[CH-]CC(=O)S | 200.6 |
| CC(=O)[CH]CC(=O)F | CC(=O)[CH-]CC(=O)F | 212.7 |
| CC(=O)C[CH]C(=O)F | CC(=O)C[CH-]C(=O)F | 214.2 |
| [CH2]C(=O)CCC(=O)F | [CH2-]C(=O)CCC(=O)F | 214.4 |
| CSC(=O)C[CH]C=O | CSC(=O)C[CH-]C=O | 215.5 |
| [CH2]S(=O)C(=O)CCC=O | [CH2-]S(=O)C(=O)CCC=O | 221.4 |
| CSC(=O)[CH]CC=O | CSC(=O)[CH-]CC=O | 230.2 |
| CP(C)C(=O)C[CH]C=O | CP(C)C(=O)C[CH-]C=O | 232.7 |
| CP(C)C(=O)[CH]CC=O | CP(C)C(=O)[CH-]CC=O | 246.3 |
| NC(=O)C[CH]C(=O)S | NC(=O)C[CH-]C(=O)S | 255.9 |
| NC(=O)C(=O)[CH]CC=O | NC(=O)C(=O)[CH-]CC=O | 261.4 |
| NC(=O)C(=O)C[CH]C=O | NC(=O)C(=O)C[CH-]C=O | 262.4 |
| CS(=O)C(=O)[CH]CC=O | CS(=O)C(=O)[CH-]CC=O | 289.5 |
| NC(=O)CCC(=O)[S] | NC(=O)CCC(=O)[S-] | 323.2 |
| [NH]C(=O)C(=O)CCC=O | [NH-]C(=O)C(=O)CCC=O | 332.5 |